Isomers (computed, gas phase, 298.15 K, ±2 kJ/mol):

C11H11NO4:

isomer	ΔH relative to the lowest isomer listed (kJ/mol)
O=C(Cc1ccc([N+](=O)[O-])cc1)C[C@H]1CO1	425
Nc1ccc(CC(=O)/C=C(\O)C(=O)O)cc1	2
O=C(O)C/C(O)=C/C(=O)Cc1ccncc1	18
Cc1ccc(/C(O)=C/C(=O)C[N+](=O)[O-])cc1	298
O=C(O)CCC(=O)/C=C(\O)c1ccncc1	0
NC(=O)/C(O)=C/C(=O)COc1ccccc1	51

C3HClN4:

isomer	ΔH relative to the lowest isomer listed (kJ/mol)
ClC#Cn1ncnn1	245
N#Cn1ncnc1Cl	0
C#Cn1nnnc1Cl	234